Computed tautomeric equilibria (gas phase, 298.15 K, ±0.03 eV):

| tautomer A | tautomer B | ΔH (A to B) (eV) | ΔG (A to B) (eV) | B at equilibrium (%) |
| --- | --- | --- | --- | --- |
| CNC1(C=C(N)O)CCCC1N | CNC1(CC(N)=O)CCCC1N | -0.837 | -0.847 | >99 |
| CNC1(CC(=N)O)CCCC1N | CNC1(CC(N)=O)CCCC1N | -0.619 | -0.621 | >99 |
| O=Cc1ccc2c(c1)N=CC2=[N+]([O-])O | O=Cc1ccc2c([N+](=O)[O-])c[nH]c2c1 | -0.741 | -0.731 | >99 |
| O=[N+]([O-])C1=c2ccc(=CO)cc2N=C1 | O=Cc1ccc2c([N+](=O)[O-])c[nH]c2c1 | -1.263 | -1.263 | >99 |
| O=CC1C=CC2=C([N+](=O)[O-])C=NC2=C1 | O=Cc1ccc2c([N+](=O)[O-])c[nH]c2c1 | -1.684 | -1.656 | >99 |
| O=Cc1ccc2c(c1)N=CC2[N+](=O)[O-] | O=Cc1ccc2c([N+](=O)[O-])c[nH]c2c1 | -0.728 | -0.712 | >99 |